# Reaction enthalpies from bond strengths (calculated, isolated molecules, 298.15 K, bond dissociation enthalpies in kcal/mol, from a machine-learned potential, ±0.5 kcal/mol)

C#CN1CCC(N)C1 + BrBr → NC1CCN(Br)C1 + C#CBr; broken N-C in C#CN1CCC(N)C1 112.0, Br-Br in BrBr 46.0; formed N-Br in NC1CCN(Br)C1 45.3, C-Br in C#CBr 95.3; ΔH 158.0 - 140.6 = 17.4 kcal/mol